Molecules relaxed and distorted: computed positions (Å); atoms in the order of the SMILES, hydrogens last

## N#CC[C@@H]1NC(=O)[C@H]1[C@@H]1CO1

Relaxed:
{"atoms": ["N", "C", "C", "C", "N", "C", "O", "C", "C", "C", "O", "H", "H", "H", "H", "H", "H", "H", "H"],
 "positions": [[-2.37, 0.03, 2.29], [-2.25, 0.09, 1.14], [-2.02, 0.17, -0.3], [-0.55, 0.45, -0.58], [-0.19, 0.37, -2.0], [0.8, -0.57, -1.82], [1.62, -1.04, -2.55], [0.44, -0.71, -0.32], [1.59, -0.46, 0.61], [1.43, 0.27, 1.86], [2.03, 0.89, 0.71], [-2.31, -0.77, -0.77], [-2.64, 0.96, -0.71], [-0.22, 1.38, -0.11], [-0.27, 1.06, -2.72], [-0.04, -1.67, -0.09], [2.4, -1.18, 0.53], [2.11, 0.09, 2.68], [0.45, 0.65, 2.13]]}

5.89 eV higher:
{"atoms": ["N", "C", "C", "C", "N", "C", "O", "C", "C", "C", "O", "H", "H", "H", "H", "H", "H", "H", "H"],
 "positions": [[-2.36, -0.04, 2.31], [-2.33, 0.14, 1.16], [-2.01, 0.23, -0.29], [-0.49, 0.49, -0.58], [-0.3, 0.44, -2.06], [0.78, -0.59, -2.01], [1.59, -0.98, -2.44], [0.57, -0.67, -0.31], [1.57, -0.3, 0.62], [1.46, 0.38, 1.91], [1.98, 0.94, 0.78], [-2.31, -0.76, -0.68], [-2.59, 0.88, -0.82], [-0.1, 1.37, -0.06], [-0.24, 1.11, -2.65], [-0.03, -1.69, -0.02], [2.44, -1.06, 0.4], [1.99, 0.13, 2.63], [0.44, 0.62, 2.08]]}

## CN(/C=C\C#N)CC(=O)O

4.68 eV higher:
{"atoms": ["C", "N", "C", "C", "C", "N", "C", "C", "O", "O", "H", "H", "H", "H", "H", "H", "H", "H"],
 "positions": [[-1.43, 0.91, -1.47], [-0.24, 0.17, -0.84], [-0.02, -1.14, -1.22], [0.64, -1.96, -0.67], [1.69, -1.76, 0.5], [2.35, -1.72, 1.33], [0.45, 0.91, 0.29], [-0.14, 0.64, 1.55], [-1.04, 0.02, 1.71], [0.78, 1.3, 2.49], [-1.21, 2.03, -1.46], [-2.07, 0.86, -0.48], [-1.85, 0.38, -2.16], [-0.7, -1.25, -2.0], [0.64, -3.0, -1.09], [1.49, 0.58, 0.19], [0.57, 1.89, -0.03], [0.26, 0.98, 3.37]]}

Relaxed:
{"atoms": ["C", "N", "C", "C", "C", "N", "C", "C", "O", "O", "H", "H", "H", "H", "H", "H", "H", "H"],
 "positions": [[-1.44, 0.93, -1.32], [-0.22, 0.27, -0.91], [-0.09, -1.06, -1.15], [0.72, -1.99, -0.6], [1.6, -1.81, 0.51], [2.31, -1.68, 1.42], [0.52, 0.91, 0.14], [-0.06, 0.65, 1.52], [-1.06, 0.01, 1.74], [0.67, 1.26, 2.47], [-1.22, 1.97, -1.57], [-2.2, 0.9, -0.53], [-1.84, 0.43, -2.2], [-0.74, -1.41, -1.94], [0.69, -2.99, -1.01], [1.56, 0.59, 0.15], [0.51, 1.99, -0.03], [0.29, 1.02, 3.32]]}